## Computed electron affinities of radicals (isolated molecules, 298.15 K, ±0.02 eV)

radical: anion; electron affinity (eV)
CNS(=O)(=O)[CH]O: CNS(=O)(=O)[CH-]O; 1.590
CC(=O)c1cc([NH])no1: CC(=O)c1cc([NH-])no1; 2.322
[CH2]C(=O)c1cc(N)no1: [CH2-]C(=O)c1cc(N)no1; 2.339
[CH2]C(=O)OC(C[N+](=O)[O-])OC(F)(F)F: [CH2-]C(=O)OC(C[N+](=O)[O-])OC(F)(F)F; 2.658
N#Cc1ccc(CC(O)C[O])cc1: N#Cc1ccc(CC(O)C[O-])cc1; 2.839
N#Cc1ccc(CC([O])CO)cc1: N#Cc1ccc(CC([O-])CO)cc1; 3.082
N#C[CH]C(=O)NCBr: N#C[CH-]C(=O)NCBr; 3.154
C[N]S(=O)(=O)CO: C[N-]S(=O)(=O)CO; 3.174
CNS(=O)(=O)C[O]: CNS(=O)(=O)C[O-]; 3.282
O=C([N]C1CCCSCC1)NS(=O)(=O)c1c(C(F)(F)F)noc1F: O=C([N-]C1CCCSCC1)NS(=O)(=O)c1c(C(F)(F)F)noc1F; 3.796
N#CCC(=O)[N]CBr: N#CCC(=O)[N-]CBr; 3.977
O=C([N]S(=O)(=O)c1c(C(F)(F)F)noc1F)NC1CCCSCC1: O=C([N-]S(=O)(=O)c1c(C(F)(F)F)noc1F)NC1CCCSCC1; 4.521